## Computed bond strengths of O=C(CCc1ccccc1)ON=CS (isolated molecules, 298.15 K, ±0.03 eV)

| bond | radicals formed | bond dissociation enthalpy (eV) |
| --- | --- | --- |
| N-O | [O]C(=O)CCc1ccccc1 + [N]=CS | 2.289 |
| C-C | [CH2]C(=O)ON=CS + benzyl radical ([CH2]c1ccccc1) | 3.262 |
| C-O | O=[C]CCc1ccccc1 + [O]N=CS | 3.299 |
| C-S | [CH]=NOC(=O)CCc1ccccc1 + sulfanyl radical ([SH]) | 3.678 |
| S-H | O=C(CCc1ccccc1)ON=C[S] + hydrogen atom ([H]) | 3.816 |
| C-H | O=C(C[CH]c1ccccc1)ON=CS + hydrogen atom ([H]) | 3.861 |
| C-C | O=[C]ON=CS + [CH2]Cc1ccccc1 | 4.076 |
| C-H | O=C([CH]Cc1ccccc1)ON=CS + hydrogen atom ([H]) | 4.140 |
| C-C | [CH2]CC(=O)ON=CS + phenyl radical ([c]1ccccc1) | 4.540 |
| C-H | O=C(CCc1ccccc1)ON=[C]S + hydrogen atom ([H]) | 4.589 |
| C-H | O=C(CCc1c[c]ccc1)ON=CS + hydrogen atom ([H]) | 4.894 |
| C-H | O=C(CCc1cc[c]cc1)ON=CS + hydrogen atom ([H]) | 4.904 |
| C-H | O=C(CCc1[c]cccc1)ON=CS + hydrogen atom ([H]) | 4.914 |